Computed vibrations (isolated molecules, harmonic)

**CC/C=C/C=C/C=C\C(=O)O, C9H12O2**

Vibrational wavenumbers, cm⁻¹: 34, 48, 66, 90, 109, 161, 218, 232, 247, 295, 310, 382, 438, 491, 500, 580, 610, 724, 745, 786, 829, 844, 894, 906, 921, 968, 1001, 1033, 1040, 1094, 1114, 1140, 1159, 1198, 1234, 1262, 1291, 1319, 1327, 1334, 1338, 1373, 1413, 1467, 1490, 1506, 1513, 1628, 1668, 1695, 1785, 3029, 3039, 3078, 3116, 3123, 3128, 3136, 3148, 3150, 3211, 3212, 3777
Zero-point energy: 5.207 eV
Entropy at 298.15 K (vibrations below 60 cm^-1 counted as 60): 459.8 J/(mol K)
Rotational constants (GHz): 4.094, 0.291, 0.277

**CC/C=C/C=C\C=C/C(=O)O, C9H12O2**

Vibrational wavenumbers, cm⁻¹: 30, 44, 56, 84, 127, 160, 172, 214, 273, 313, 323, 386, 456, 478, 529, 611, 626, 719, 766, 789, 818, 841, 872, 881, 923, 973, 1004, 1015, 1031, 1056, 1096, 1132, 1156, 1191, 1243, 1269, 1285, 1313, 1329, 1348, 1359, 1410, 1414, 1487, 1491, 1506, 1513, 1615, 1666, 1692, 1788, 3030, 3040, 3076, 3116, 3123, 3130, 3153, 3162, 3178, 3211, 3228, 3778
Zero-point energy: 5.214 eV
Entropy at 298.15 K (vibrations below 60 cm^-1 counted as 60): 459.6 J/(mol K)
Rotational constants (GHz): 4.597, 0.296, 0.284

**CC/C=C/C=C\C=C\C(=O)O, C9H12O2**

Vibrational wavenumbers, cm⁻¹: 36, 45, 66, 99, 143, 153, 194, 196, 226, 282, 335, 378, 460, 469, 499, 606, 652, 664, 734, 786, 803, 864, 887, 922, 960, 966, 1003, 1018, 1026, 1063, 1096, 1135, 1154, 1202, 1249, 1269, 1280, 1313, 1315, 1351, 1361, 1384, 1414, 1459, 1490, 1506, 1513, 1625, 1677, 1694, 1792, 3030, 3040, 3078, 3116, 3124, 3128, 3151, 3165, 3173, 3188, 3200, 3776
Zero-point energy: 5.206 eV
Entropy at 298.15 K (vibrations below 60 cm^-1 counted as 60): 461.1 J/(mol K)
Rotational constants (GHz): 2.677, 0.318, 0.290

**CC/C=C/C=C/C=C/C(C)C, C11H18**

Vibrational wavenumbers, cm⁻¹: 29, 49, 62, 69, 128, 154, 172, 218, 229, 236, 243, 266, 310, 345, 374, 433, 458, 469, 545, 570, 783, 811, 854, 863, 894, 918, 931, 946, 967, 973, 986, 1023, 1034, 1094, 1120, 1134, 1145, 1160, 1203, 1209, 1240, 1270, 1296, 1319, 1323, 1326, 1335, 1346, 1364, 1399, 1402, 1412, 1418, 1490, 1494, 1496, 1506, 1508, 1513, 1516, 1645, 1696, 1702, 3026, 3028, 3029, 3033, 3037, 3073, 3099, 3105, 3114, 3116, 3116, 3119, 3120, 3127, 3134, 3135, 3140, 3146
Zero-point energy: 7.075 eV
Entropy at 298.15 K (vibrations below 60 cm^-1 counted as 60): 487.5 J/(mol K)
Rotational constants (GHz): 4.845, 0.240, 0.236

**CC/C=C/C=C\C=C\C(C)C, C11H18**

Vibrational wavenumbers, cm⁻¹: 28, 41, 68, 84, 124, 158, 178, 183, 217, 229, 264, 271, 329, 360, 400, 431, 464, 494, 527, 661, 768, 792, 856, 864, 870, 921, 931, 957, 969, 974, 991, 1012, 1016, 1058, 1095, 1132, 1134, 1156, 1200, 1209, 1252, 1269, 1285, 1314, 1320, 1345, 1348, 1358, 1368, 1400, 1413, 1418, 1455, 1490, 1494, 1496, 1506, 1508, 1513, 1516, 1630, 1695, 1698, 3027, 3027, 3029, 3034, 3038, 3073, 3099, 3104, 3114, 3114, 3116, 3119, 3120, 3126, 3144, 3153, 3162, 3169
Zero-point energy: 7.084 eV
Entropy at 298.15 K (vibrations below 60 cm^-1 counted as 60): 485.8 J/(mol K)
Rotational constants (GHz): 2.509, 0.292, 0.281

**CC/C=C/C=C/C=C/[C@H]1CO1, C10H14O**

Vibrational wavenumbers, cm⁻¹: 31, 52, 72, 76, 138, 155, 179, 226, 240, 258, 307, 349, 428, 438, 487, 535, 572, 783, 806, 828, 858, 865, 896, 918, 947, 960, 985, 1024, 1035, 1094, 1096, 1123, 1145, 1158, 1164, 1176, 1209, 1235, 1267, 1277, 1298, 1321, 1323, 1330, 1338, 1376, 1413, 1439, 1490, 1506, 1513, 1528, 1647, 1694, 1704, 3027, 3039, 3076, 3107, 3115, 3122, 3127, 3137, 3138, 3140, 3144, 3150, 3159, 3202
Zero-point energy: 5.827 eV
Entropy at 298.15 K (vibrations below 60 cm^-1 counted as 60): 462.9 J/(mol K)
Rotational constants (GHz): 7.436, 0.233, 0.232